Calculated positions (Å) and forces (eV/Å, ±0.009), distorted molecules. Atoms in the order of the SMILES, hydrogens last

C[Si](C)(C)CO/C=C\C(N)=O

Energy above the relaxed shape: 1.958 eV

atom	x (Å)	y (Å)	z (Å)	Fx (eV/Å)	Fy (eV/Å)	Fz (eV/Å)
C1	-0.157	0.986	2.217	-0.460	-0.290	2.404
Si2	1.199	0.369	1.184	1.201	-1.138	-2.744
C3	2.686	-0.274	2.111	-2.697	0.842	3.535
C4	1.811	1.661	-0.131	-3.440	0.221	3.921
C5	0.580	-1.221	0.153	-4.369	6.090	3.004
O6	-0.601	-0.761	-0.600	0.651	0.001	0.483
C7	-1.213	-1.734	-1.323	4.109	-0.777	3.457
C8	-2.117	-1.494	-2.167	-5.471	-0.246	-4.777
C9	-2.832	-0.231	-2.612	6.915	0.896	5.801
N10	-2.290	0.932	-2.009	-2.694	-0.446	-2.164
O11	-3.678	-0.226	-3.375	-5.098	0.058	-4.401
H12	-1.060	1.105	1.646	-0.306	0.457	-0.361
H13	0.104	1.913	2.802	-0.376	-0.832	-0.728
H14	-0.453	0.197	2.987	0.548	0.881	-0.784
H15	3.453	-0.654	1.548	1.900	-0.750	-1.412
H16	3.016	0.554	2.788	0.198	-0.574	-0.637
H17	2.337	-1.066	2.855	0.441	0.748	-1.005
H18	2.062	2.526	0.459	0.991	0.366	-0.016
H19	2.488	1.249	-0.739	2.868	-1.093	-2.140
H20	0.962	2.000	-0.668	-0.893	0.085	-0.873
H21	0.264	-1.906	0.833	-0.852	-2.340	1.908
H22	1.225	-1.557	-0.461	4.721	-2.443	-4.300
H23	-0.800	-2.724	-1.113	-0.370	0.119	-0.232
H24	-2.606	-2.341	-2.720	0.823	0.662	0.769
H25	-1.541	0.945	-1.407	1.724	-0.459	1.359
H26	-2.685	1.812	-2.286	-0.060	-0.041	-0.064

C#C[C@H](C=C)N/C=C\C(C)=O

Energy above the relaxed shape: 1.277 eV

atom	x (Å)	y (Å)	z (Å)	Fx (eV/Å)	Fy (eV/Å)	Fz (eV/Å)
C1	-2.127	2.111	-1.610	-0.012	-0.014	-0.009
C2	-1.600	1.801	-0.572	-0.031	-0.092	0.020
C3	-0.953	1.382	0.680	-0.192	-0.804	0.329
C4	-0.089	2.455	1.291	-1.721	-6.262	1.779
C5	-0.001	3.513	0.662	5.786	8.657	2.924
N6	-0.159	0.178	0.505	-0.048	-0.027	-0.027
C7	-0.717	-1.046	0.503	-0.013	-0.012	0.000
C8	-0.100	-2.190	0.097	0.038	-0.058	-0.017
C9	1.241	-2.187	-0.448	-0.032	0.044	0.020
C10	1.803	-3.509	-0.903	0.021	-0.030	-0.004
O11	1.912	-1.157	-0.553	0.000	-0.012	-0.002
H12	-2.591	2.381	-2.527	0.000	-0.002	-0.001
H13	-1.742	1.136	1.397	-0.039	-0.059	-0.036
H14	0.381	2.166	2.222	0.091	0.332	-0.097
H15	0.766	4.370	1.259	-2.154	-2.260	-1.780
H16	-0.332	3.947	-0.173	-1.681	0.584	-3.098
H17	0.752	0.235	0.059	-0.020	-0.010	0.007
H18	-1.734	-1.088	0.878	0.019	0.007	-0.009
H19	-0.637	-3.122	0.177	0.001	0.007	0.001
H20	1.193	-3.917	-1.709	-0.004	0.003	0.002
H21	2.823	-3.372	-1.250	-0.004	0.001	-0.002
H22	1.785	-4.229	-0.084	-0.004	0.006	-0.003